Bond dissociation enthalpy by substituent (computed, gas phase, 298.15 K, machine-learned potential, ±0.6 kcal/mol)

substituent: molecule; product; bond dissociation enthalpy (kcal/mol)
methyl: CC(Cc1ccccc1)NC(=O)c1ccccc1; CC(Cc1ccccc1)NC(=O)c1cc[c]cc1 + [H]; 112.8
H: O=C(NCCc1ccccc1)c1ccccc1; O=C(NCCc1ccccc1)c1cc[c]cc1 + [H]; 112.8
amino: NC(Cc1ccccc1)NC(=O)c1ccccc1; NC(Cc1ccccc1)NC(=O)c1cc[c]cc1 + [H]; 112.8
mercapto: O=C(NC(S)Cc1ccccc1)c1ccccc1; O=C(NC(S)Cc1ccccc1)c1cc[c]cc1 + [H]; 112.8
hydroxy: O=C(NC(O)Cc1ccccc1)c1ccccc1; O=C(NC(O)Cc1ccccc1)c1cc[c]cc1 + [H]; 112.9
fluoro: O=C(NC(F)Cc1ccccc1)c1ccccc1; O=C(NC(F)Cc1ccccc1)c1cc[c]cc1 + [H]; 112.9
chloro: O=C(NC(Cl)Cc1ccccc1)c1ccccc1; O=C(NC(Cl)Cc1ccccc1)c1cc[c]cc1 + [H]; 112.9
bromo: O=C(NC(Br)Cc1ccccc1)c1ccccc1; O=C(NC(Br)Cc1ccccc1)c1cc[c]cc1 + [H]; 112.9

H: CSC(=O)C[Si](C)(C)C; CS[C]=O + [CH2][Si](C)(C)C; 84.4
chloro: C[Si](C)(C)CC(=O)SCCl; [CH2][Si](C)(C)C + O=[C]SCCl; 85.7
4-methoxyphenyl: COc1ccc(CSC(=O)C[Si](C)(C)C)cc1; COc1ccc(CS[C]=O)cc1 + [CH2][Si](C)(C)C; 86.2
methylsulfinyl: CS(=O)CSC(=O)C[Si](C)(C)C; CS(=O)CS[C]=O + [CH2][Si](C)(C)C; 86.4
4-pyridyl: C[Si](C)(C)CC(=O)SCc1ccncc1; [CH2][Si](C)(C)C + O=[C]SCc1ccncc1; 86.8
cyano: C[Si](C)(C)CC(=O)SCC#N; [CH2][Si](C)(C)C + N#CCS[C]=O; 87.7

isopropenyl: C=C(C)CC(N)C(=O)O; [CH2]C(=C)C + N[CH]C(=O)O; 58.1
mercapto: NC(CS)C(=O)O; N[CH]C(=O)O + [CH2]S; 65.9
carboxy: NC(CC(=O)O)C(=O)O; N[CH]C(=O)O + [CH2]C(=O)O; 67.5
methoxy: COCC(N)C(=O)O; [CH2]OC + N[CH]C(=O)O; 68.3
H: CC(N)C(=O)O; [CH3] + N[CH]C(=O)O; 70.6
difluoromethyl: NC(CC(F)F)C(=O)O; N[CH]C(=O)O + [CH2]C(F)F; 72.5